# Computed isomers of C5H11BrN2 (gas phase, 298.15 K, from a machine-learned potential, ±0.4 kcal/mol)

isomer	ΔH relative to the lowest isomer listed (kcal/mol)
CN(/C=C/Br)CCN	4.5
CN(C)C/N=C/CBr	3.5
C/N=C(\Br)CN(C)C	0.0
CN(C)C/C=N/CBr	6.0